## Geometry (computed, isolated molecules, Å, at the energy minimum)

### C=CCC/N=C(/CC(=C)C)OC, C10H17NO

29
C=CCC/N=C(/CC(=C)C)OC C10H17NO
H 0.2353 -4.0770 2.5431
H -1.6170 -3.5024 1.1554
H 0.9629 3.5054 -4.2041
H -1.7430 1.4918 0.0199
C -0.1221 2.2213 -2.9308
C 1.0223 0.3234 2.7097
H -1.1594 -2.7935 -0.4056
C -0.8645 1.5845 -0.6248
C 0.0943 3.3664 -3.5767
H 1.2554 -1.6839 -0.5570
H -1.8914 1.1451 -2.4398
H -0.5985 4.1947 -3.4971
H -1.9270 2.8534 -1.9985
C -1.1369 -2.6525 0.6757
H 0.8516 -0.6948 3.0508
C -1.2931 1.9656 -2.0364
H 2.0798 0.4706 2.4916
H 0.7186 1.0228 3.4816
O 0.2202 0.6374 1.5750
C 1.0876 -1.4089 0.4837
C 0.3748 -0.0843 0.4306
H -1.7232 -1.7559 0.8829
H -0.2405 2.3729 -0.1958
H 1.8276 -3.1446 2.4253
H 0.5890 1.4087 -3.0252
C 0.2735 -2.4904 1.1560
H 2.0584 -1.3183 0.9709
N -0.1408 0.3193 -0.6537
C 0.8063 -3.2766 2.0933

Rotational constants (GHz): 1.765, 0.411, 0.375

### C=CCC/N=C(\CC(=O)OC)OC, C9H15NO3

28
C=CCC/N=C(\CC(=O)OC)OC C9H15NO3
C -0.9102 2.5536 2.0979
H -1.8472 2.3651 0.2434
H -0.4797 3.5193 1.8742
C -2.2763 0.5598 1.4347
O 0.9184 0.1045 -3.0646
O 0.4806 -1.7664 -1.9025
N -0.2692 -0.8116 1.1755
H -1.5538 -0.2487 -0.4371
H -0.7068 2.1288 3.0722
H 3.0706 -1.6295 2.4804
C 0.7855 -0.6713 -4.2616
H 0.1439 1.0986 -0.7984
C 2.0215 -1.4698 2.2566
H -3.3298 0.5804 1.1473
C 0.7377 -0.5926 -1.9319
H -2.2206 0.2932 2.4905
H 1.5330 -0.9276 3.0632
C 0.7714 -0.4374 0.5652
O 2.0004 -0.7031 1.0554
C 0.8918 0.3106 -0.7326
H 0.9484 0.0228 -5.0774
H 1.5070 -2.4165 2.1097
H 1.5259 -1.4664 -4.2779
H -0.2078 -1.1081 -4.3182
C -1.6680 1.9081 1.2127
H 1.8682 0.7874 -0.7852
C -1.5762 -0.5324 0.6206
H -2.1585 -1.4509 0.6877

Rotational constants (GHz): 0.972, 0.501, 0.404

### C=CCC/N=C(/CC(C)=O)OC, C9H15NO2

27
C=CCC/N=C(/CC(C)=O)OC C9H15NO2
H -0.7079 -3.0145 1.3810
H 1.1261 -0.3507 -1.4712
H -2.1963 -2.5293 2.2239
C -0.9268 2.7054 -0.2562
C -1.0741 1.5878 0.7711
H -1.9637 0.9907 0.5545
H 0.0594 1.8505 -3.4936
H -0.0029 3.2502 -0.0593
H 1.0346 2.7418 -2.1992
H 1.3496 -2.0035 1.9138
O -1.1193 -0.9712 1.5556
H -0.6307 -2.3494 3.0338
H -1.8260 1.6766 -1.9832
C 1.2998 -2.0783 -0.2224
H 2.1388 -0.6211 1.1137
C -0.9194 2.1771 -1.6556
C -1.1462 -2.3017 2.0748
H -1.7609 3.4009 -0.1332
C 0.0592 -0.4268 1.1594
O 1.0174 -3.2561 -0.2514
N 0.1350 0.7782 0.7777
C 1.6677 -1.2967 -1.4503
H 2.7309 -1.0540 -1.4053
C 1.2884 -1.2980 1.0900
H -1.2109 2.0183 1.7659
H 1.4662 -1.8858 -2.3395
C 0.1119 2.2596 -2.4947

Rotational constants (GHz): 1.221, 0.614, 0.457